Conformers (computed, isolated molecules, atoms numbered as in the SMILES, hydrogens last, ±0.1 kcal/mol)

CC(C)(C)C1(S(=O)(=O)[C@@H]2CC[C@@H](O)C[C@H](N)O2)CCCC1:

| conformer | shape | relative energy (kcal/mol) |
| --- | --- | --- |
| 1 | C1-C2-C5-S6 -71°; C2-C5-S6-O7 -75°; C5-S6-C9-C10 -167°; C11-C12-O13-H37 -66°; C14-C15-N16-H41 -178° | 0.00 |
| 2 | C1-C2-C5-S6 -169°; C2-C5-S6-O7 76°; C5-S6-C9-C10 -155°; C11-C12-O13-H37 -172°; C14-C15-N16-H41 173°; hydrogen bond N16-H···O8 2.17 Å | 0.75 |
| 3 | C1-C2-C5-S6 -56°; C2-C5-S6-O7 -176°; C5-S6-C9-C10 174°; C11-C12-O13-H37 179°; C14-C15-N16-H41 -60° | 0.88 |
| 4 | C1-C2-C5-S6 -72°; C2-C5-S6-O7 -77°; C5-S6-C9-C10 -172°; C11-C12-O13-H37 -51°; C14-C15-N16-H41 -173° | 1.17 |
| 5 | C1-C2-C5-S6 -170°; C2-C5-S6-O7 76°; C5-S6-C9-C10 -80°; C11-C12-O13-H37 -170°; C14-C15-N16-H41 -178° | 1.42 |

CC(C)(C)C1(S(=O)(=O)[C@@H]2CC[C@H](O)C[C@@H](N)O2)CCCC1:

| conformer | shape | relative energy (kcal/mol) |
| --- | --- | --- |
| 1 | C1-C2-C5-S6 50°; C2-C5-S6-O7 -78°; C5-S6-C9-C10 -160°; C11-C12-O13-H37 55°; C14-C15-N16-H41 63° | 0.00 |
| 2 | C1-C2-C5-S6 72°; C2-C5-S6-O7 -33°; C5-S6-C9-C10 -147°; C11-C12-O13-H37 180°; C14-C15-N16-H41 64° | 1.56 |
| 3 | C1-C2-C5-S6 -171°; C2-C5-S6-O7 -35°; C5-S6-C9-C10 -140°; C11-C12-O13-H37 175°; C14-C15-N16-H41 -171° | 2.12 |
| 4 | C1-C2-C5-S6 73°; C2-C5-S6-O7 -172°; C5-S6-C9-C10 -142°; C11-C12-O13-H37 56°; C14-C15-N16-H41 -165° | 2.68 |